Effects of one substituent (computed, gas phase, 298.15 K, machine-learned potential, ±0.02 eV)

Bond dissociation enthalpy

substituent	molecule	product	bond dissociation enthalpy (eV)
trifluoromethyl	O=CCOC(=O)NCC(F)(F)F	O=C[CH]OC(=O)NCC(F)(F)F + [H]	3.839
bromo	O=CCOC(=O)NCBr	O=C[CH]OC(=O)NCBr + [H]	3.853
formyl	O=CCNC(=O)OCC=O	O=C[CH]OC(=O)NCC=O + [H]	3.857
methyl	CCNC(=O)OCC=O	CCNC(=O)O[CH]C=O + [H]	3.790
amino	NCNC(=O)OCC=O	NCNC(=O)O[CH]C=O + [H]	3.876

substituent	molecule	product	bond dissociation enthalpy (eV)
H	NC(Cl)C(=O)O	N[CH]Cl + O=[C]O	3.705
dimethylamino	CN(C)NC(Cl)C(=O)O	CN(C)N[CH]Cl + O=[C]O	3.722
methoxy	CONC(Cl)C(=O)O	CON[CH]Cl + O=[C]O	3.647
4-methoxyphenyl	COc1ccc(NC(Cl)C(=O)O)cc1	COc1ccc(N[CH]Cl)cc1 + O=[C]O	3.681
isopropenyl	C=C(C)NC(Cl)C(=O)O	C=C(C)N[CH]Cl + O=[C]O	3.681

Hydrogenation of the C=O bond with [H][H]

substituent	molecule	product	reaction enthalpy (eV)
diazomethyl	CC(C)CC(=O)CC=[N+]=[N-]	CC(C)CC(O)CC=[N+]=[N-]	-0.648
dimethylamino	CC(C)CC(=O)CN(C)C	CC(C)CC(O)CN(C)C	-0.716
carboxy	CC(C)CC(=O)CC(=O)O	CC(C)CC(O)CC(=O)O	-0.664
fluoro	CC(C)CC(=O)CF	CC(C)CC(O)CF	-0.734
cyano	CC(C)CC(=O)CC#N	CC(C)CC(O)CC#N	-0.715